Calculated conformers (isolated molecules, atoms numbered as in the SMILES, hydrogens last, from a machine-learned potential, ±0.004 eV)

COC(=O)O/N=C(/Br)[C@@]1(SC[N+](=O)[O-])[C@@H](C(C)(C)C)[C@@H]1C#N

conformer: shape | relative energy (eV)
- 1: C1-O2-C3-O4 3°; O2-C3-O5-N6 176°; C3-O5-N6-C7 -170°; N6-C7-C9-S10 100°; C7-C9-S10-C11 -70° | 0.000
- 2: C1-O2-C3-O4 8°; O2-C3-O5-N6 -167°; C3-O5-N6-C7 -130°; N6-C7-C9-S10 107°; C7-C9-S10-C11 -58° | 0.018
- 3: C1-O2-C3-O4 -5°; O2-C3-O5-N6 1°; C3-O5-N6-C7 -163°; N6-C7-C9-S10 101°; C7-C9-S10-C11 -71° | 0.031
- 4: C1-O2-C3-O4 0°; O2-C3-O5-N6 175°; C3-O5-N6-C7 173°; N6-C7-C9-S10 -62°; C7-C9-S10-C11 -57° | 0.127

COC(=O)O/N=C(\Br)[C@@]1(SC[N+](=O)[O-])[C@@H](C#N)[C@H]1C(C)(C)C

- 1: C1-O2-C3-O4 0°; O2-C3-O5-N6 179°; C3-O5-N6-C7 -178°; N6-C7-C9-S10 94°; C7-C9-S10-C11 -73° | 0.000
- 2: C1-O2-C3-O4 1°; O2-C3-O5-N6 -167°; C3-O5-N6-C7 -150°; N6-C7-C9-S10 -101°; C7-C9-S10-C11 67° | 0.031
- 3: C1-O2-C3-O4 -1°; O2-C3-O5-N6 -177°; C3-O5-N6-C7 -178°; N6-C7-C9-S10 93°; C7-C9-S10-C11 -69° | 0.044
- 4: C1-O2-C3-O4 -1°; O2-C3-O5-N6 -177°; C3-O5-N6-C7 172°; N6-C7-C9-S10 96°; C7-C9-S10-C11 -63° | 0.091
- 5: C1-O2-C3-O4 4°; O2-C3-O5-N6 -6°; C3-O5-N6-C7 159°; N6-C7-C9-S10 91°; C7-C9-S10-C11 -76° | 0.099